Conformers, computed (gas phase, atoms numbered as in the SMILES, hydrogens last, ±0.004 eV)

COC[C@H]1CN1c1ccco1:

conformer	shape	ΔE (eV)
1	C1-O2-C3-C4 68°; O2-C3-C4-C5 -161°; C5-N6-C7-C8 153°	0.000
2	C1-O2-C3-C4 179°; O2-C3-C4-C5 89°; C5-N6-C7-C8 145°	0.024
3	C1-O2-C3-C4 177°; O2-C3-C4-C5 -157°; C5-N6-C7-C8 146°	0.032
4	C1-O2-C3-C4 -71°; O2-C3-C4-C5 98°; C5-N6-C7-C8 146°	0.046
5	C1-O2-C3-C4 73°; O2-C3-C4-C5 84°; C5-N6-C7-C8 145°	0.070

COCN1CC1:

conformer	shape	ΔE (eV)
1	C1-O2-C3-N4 67°; O2-C3-N4-C5 153°	0.000
2	C1-O2-C3-N4 180°; O2-C3-N4-C5 36°	0.020
3	C1-O2-C3-N4 65°; O2-C3-N4-C5 -102°	0.059
4	C1-O2-C3-N4 -177°; O2-C3-N4-C5 -86°	0.096

COC[N@]1C[C@H]1C(=O)OC:

conformer	shape	ΔE (eV)
1	C1-O2-C3-N4 66°; O2-C3-N4-C5 151°; C5-C6-C7-O8 28°; C6-C7-O9-C10 180°	0.000
2	C1-O2-C3-N4 -67°; O2-C3-N4-C5 -88°; C5-C6-C7-O8 25°; C6-C7-O9-C10 180°	0.009
3	C1-O2-C3-N4 178°; O2-C3-N4-C5 32°; C5-C6-C7-O8 23°; C6-C7-O9-C10 179°	0.014
4	C1-O2-C3-N4 176°; O2-C3-N4-C5 31°; C5-C6-C7-O8 -153°; C6-C7-O9-C10 179°	0.023

COC[N@]1C[C@@H]1CC(C)=O:

conformer	shape	ΔE (eV)
1	C1-O2-C3-N4 -179°; O2-C3-N4-C5 35°; C5-C6-C7-C8 -132°; C6-C7-C8-C9 167°	0.000
2	C1-O2-C3-N4 68°; O2-C3-N4-C5 155°; C5-C6-C7-C8 -143°; C6-C7-C8-C9 -33°	0.017
3	C1-O2-C3-N4 66°; O2-C3-N4-C5 149°; C5-C6-C7-C8 98°; C6-C7-C8-C9 -179°	0.022
4	C1-O2-C3-N4 170°; O2-C3-N4-C5 23°; C5-C6-C7-C8 -134°; C6-C7-C8-C9 -45°	0.025
5	C1-O2-C3-N4 -177°; O2-C3-N4-C5 22°; C5-C6-C7-C8 97°; C6-C7-C8-C9 -179°	0.056